# Computed deprotonation enthalpies (gas phase, 298.15 K, machine-learned potential, ±1.9 kJ/mol)

## Cn1nnc(CO)n1

ion formed: atom | deprotonation enthalpy (kJ/mol)
- Cn1nnc(C[O-])n1: O | 1552.1

## COC(O)CC(C)(C)C

- COC([O-])CC(C)(C)C: O | 1513.3

## CC1(CO)OCCO1

- CC1(C[O-])OCCO1: O | 1552.8

## CC(=NO)B(O)O

- CC(=NO)B([O-])O: O | 1429.2
- CC(=N[O-])B(O)O: O | 1452.6